Isomers (calculated, gas phase, 298.15 K)

C5H10BNO5 (±2 kJ/mol):

isomer,relative enthalpy (kJ/mol)
CC(=O)C[C@@H](NB(O)O)C(=O)O,0
O=C(O)[C@@H]1CC[C@@H](O)N1B(O)O,5
CC(=O)OCNC(=O)CB(O)O,42
CC(=O)NCC(=O)[C@@H](O)B(O)O,115
CO/C(CB(O)O)=N/CC(=O)O,137
COC/C=N\OC(=O)CB(O)O,335

C8H9ClN4O5S (±1.2 kJ/mol):

isomer,relative enthalpy (kJ/mol)
NC(=O)[C@@H]1S[C@@H](OC(=O)c2cnon2)[C@H](N)[C@]1(O)Cl,0
NC(=O)[C@@H]1S[C@@H](OC(=O)c2cnon2)[C@@H](N)[C@]1(O)Cl,1
NC(=O)[C@@H]1S[C@H](OC(=O)c2cnon2)[C@@H](N)[C@@]1(O)Cl,10
NC(=O)[C@@H]1S[C@@H](OC(=O)c2cnon2)[C@@H](N)[C@@]1(O)Cl,12

C6H10O3S2 (±0.9 kJ/mol):

isomer,relative enthalpy (kJ/mol)
CS(=O)(=O)C/C=C\C(=O)CS,0
CS(=O)(=O)C/C=C/C(=O)CS,1

C4H6FN (±1.2 kJ/mol):

isomer,relative enthalpy (kJ/mol)
N#CCCCF,0
C[C@@H](C#N)CF,3
CC[C@@H](F)C#N,13
C/N=C/C=C/F,94
NCC#CCF,176

C11H17N3O3S (±1.2 kJ/mol):

isomer,relative enthalpy (kJ/mol)
CO[C@@H]1CSCC[C@@H]1CCOC(=O)c1ncn[nH]1,0
CO[C@@H]1CSCC[C@H]1CCOC(=O)c1ncn[nH]1,7

C7H12N2O3 (±2 kJ/mol):

isomer,relative enthalpy (kJ/mol)
NC(=O)[C@H]1CC[C@H]([N+](=O)[O-])CC1,0
CC(=O)N[C@@H]1CC[C@H]([N+](=O)[O-])C1,25
O=C[C@@H]1CCC[C@H](N[N+](=O)[O-])C1,146

C14H20NOP (±1.1 kJ/mol):

isomer,relative enthalpy (kJ/mol)
C=C[C@@H](N/C=C\c1ccc(OC)cc1)P(C)C,0
C=C[C@@H](N/C=C/c1ccc(OC)cc1)P(C)C,3

C10H16O4 (±3 kJ/mol):

isomer,relative enthalpy (kJ/mol)
CC(=O)O[C@@H]1C[C@@H](C(C)(C)C)C(=O)O1,0
CC(=O)O[C@@H]1C[C@H](C(C)(C)C)OC1=O,21
CC(=O)OC(=O)CCC(=O)C(C)(C)C,27
COC(=O)[C@@H]1C[C@H](C(C)(C)C)OC1=O,29
COC(=O)[C@@H]1C[C@@H](C(C)(C)C)C(=O)O1,41